Reaction thermochemistry, calculated (gas phase, 298.15 K, from a machine-learned potential, ±3 kJ/mol):

reaction	type	reaction enthalpy (kJ/mol)
CC(=O)OC1CCC(C(=O)O)C1 + ammonia (N) ⇌ CC(=O)OC1CCC(C(N)=O)C1 + water (O)	reverse of the hydrolysis of the C(=O)-N bond	-2
CC(=O)OC1CCC(C(N)=O)C1Cl + hydrogen chloride (Cl) ⇌ CC(=O)OC1CCC(C(N)=O)C1 + chlorine (ClCl)	reverse of the chlorination of a saturated carbon	125
ethane (CC) + NC(=O)C1CCC(OC=O)C1 ⇌ CC(=O)OC1CCC(C(N)=O)C1 + methane (C)	reverse of the exchange of groups with methane	-43
CC(=O)OC1CCC(C)C1 + formamide (NC=O) ⇌ CC(=O)OC1CCC(C(N)=O)C1 + methane (C)	reverse of the exchange of groups with methane	-37
CC(=O)OC1CCC(CO)C1Cl + hydrogen chloride (Cl) ⇌ CC(=O)OC1CCC(CO)C1 + chlorine (ClCl)	reverse of the chlorination of a saturated carbon	125
CC(=O)OC1CCC(C=O)C1 + hydrogen ([H][H]) ⇌ CC(=O)OC1CCC(CO)C1	reverse of the loss of hydrogen from the alcohol	-69
CC(=O)OC1CCC(Cl)(CO)C1 + hydrogen chloride (Cl) ⇌ CC(=O)OC1CCC(CO)C1 + chlorine (ClCl)	reverse of the chlorination of a saturated carbon	139
C=C1CCC(OC(C)=O)C1 + water (O) ⇌ CC(=O)OC1CCC(CO)C1	reverse of the loss of water	-30
O=C(CCl)OC1CCC(Cc2ccccc2)C1 + hydrogen chloride (Cl) ⇌ CC(=O)OC1CCC(Cc2ccccc2)C1 + chlorine (ClCl)	reverse of the chlorination of a saturated carbon	98
CC(=O)OC1CCC(C)C1 + toluene (Cc1ccccc1) ⇌ CC(=O)OC1CCC(Cc2ccccc2)C1 + methane (C)	reverse of the exchange of groups with methane	-14
acetic acid (CC(=O)O) + OC1CCC(Cc2ccccc2)C1 ⇌ CC(=O)OC1CCC(Cc2ccccc2)C1 + water (O)	reverse of the hydrolysis of the C(=O)-O bond	-18
CC(=O)OC1CCC(Cc2cccc([N+](=O)[O-])c2)C1 + water (O) ⇌ CC(=O)OC1CCC(Cc2ccccc2)C1 + nitric acid (O[N+](=O)[O-])	reverse of the nitration of the aromatic ring with nitric acid	133
acetic acid (CC(=O)O) + OC1CCC(F)C1 ⇌ CC(=O)OC1CCC(F)C1 + water (O)	reverse of the hydrolysis of the C(=O)-O bond	-17
CC(=O)OC1CC(F)CC1Cl + hydrogen chloride (Cl) ⇌ CC(=O)OC1CCC(F)C1 + chlorine (ClCl)	reverse of the chlorination of a saturated carbon	121
ethane (CC) + O=COC1CCC(F)C1 ⇌ CC(=O)OC1CCC(F)C1 + methane (C)	reverse of the exchange of groups with methane	-42
O=C(CCl)OC1CCC(F)C1 + hydrogen chloride (Cl) ⇌ CC(=O)OC1CCC(F)C1 + chlorine (ClCl)	reverse of the chlorination of a saturated carbon	97
ethane (CC) + CS(=O)(=O)C1CCC(OC=O)C1 ⇌ CC(=O)OC1CCC(S(C)(=O)=O)C1 + methane (C)	reverse of the exchange of groups with methane	-43
CC(=O)OC1CCC(Cl)(S(C)(=O)=O)C1 + hydrogen chloride (Cl) ⇌ CC(=O)OC1CCC(S(C)(=O)=O)C1 + chlorine (ClCl)	reverse of the chlorination of a saturated carbon	116
acetic acid (CC(=O)O) + CS(=O)(=O)C1CCC(O)C1 ⇌ CC(=O)OC1CCC(S(C)(=O)=O)C1 + water (O)	reverse of the hydrolysis of the C(=O)-O bond	-11
CC(=O)OC1CCC(S(=O)(=O)CCl)C1 + hydrogen chloride (Cl) ⇌ CC(=O)OC1CCC(S(C)(=O)=O)C1 + chlorine (ClCl)	reverse of the chlorination of a saturated carbon	90
isobutane (CC(C)C) + CC1CCC(Br)C1 ⇌ CC(C)(C)C1CCC(Br)C1 + methane (C)	reverse of the exchange of groups with methane	-18
ethane (CC) + CC(C)C1CCC(Br)C1 ⇌ CC(C)(C)C1CCC(Br)C1 + methane (C)	reverse of the exchange of groups with methane	-17
CC(C)(C)C1CC(Cl)C(Br)C1 + hydrogen chloride (Cl) ⇌ CC(C)(C)C1CCC(Br)C1 + chlorine (ClCl)	reverse of the chlorination of a saturated carbon	130
CC(C)(C)C1CCC(Cl)C1 + hydrogen bromide (Br) ⇌ CC(C)(C)C1CCC(Br)C1 + hydrogen chloride (Cl)	reverse of the exchange of bromine for chlorine	-8
CC(C)(C)C1(Cl)CCC(C(F)(F)F)C1 + hydrogen chloride (Cl) ⇌ CC(C)(C)C1CCC(C(F)(F)F)C1 + chlorine (ClCl)	reverse of the chlorination of a saturated carbon	136
CC1CCC(C(C)(C)C)C1 + fluoroform (FC(F)F) ⇌ CC(C)(C)C1CCC(C(F)(F)F)C1 + methane (C)	reverse of the exchange of groups with methane	-43
CC(C)(CCl)C1CCC(C(F)(F)F)C1 + hydrogen chloride (Cl) ⇌ CC(C)(C)C1CCC(C(F)(F)F)C1 + chlorine (ClCl)	reverse of the chlorination of a saturated carbon	121
isobutane (CC(C)C) + CC1CCC(C(F)(F)F)C1 ⇌ CC(C)(C)C1CCC(C(F)(F)F)C1 + methane (C)	reverse of the exchange of groups with methane	-13
isobutane (CC(C)C) + CC1CCC(C(N)=O)C1 ⇌ CC(C)(C)C1CCC(C(N)=O)C1 + methane (C)	reverse of the exchange of groups with methane	-15
CC(C)(CCl)C1CCC(C(N)=O)C1 + hydrogen chloride (Cl) ⇌ CC(C)(C)C1CCC(C(N)=O)C1 + chlorine (ClCl)	reverse of the chlorination of a saturated carbon	120
CC(C)(C)C1CCC(C(=O)O)C1 + ammonia (N) ⇌ CC(C)(C)C1CCC(C(N)=O)C1 + water (O)	reverse of the hydrolysis of the C(=O)-N bond	-3
CC(C)(C)C1CCC(C(N)=O)C1Cl + hydrogen chloride (Cl) ⇌ CC(C)(C)C1CCC(C(N)=O)C1 + chlorine (ClCl)	reverse of the chlorination of a saturated carbon	133